## Computed reaction energies (gas phase, 298.15 K, ±0.03 eV)

{"reaction": "C=C (ethylene) + CC(N=C=O)[N+](=O)[O-] → C=CC(N=C=O)[N+](=O)[O-] + C (methane)", "delta_h_ev": -0.119, "gibbs_energy_of_reaction_ev": -0.071, "log10_k": 1.2}
{"reaction": "O=C=NC(CCBr)[N+](=O)[O-] → C=CC(N=C=O)[N+](=O)[O-] + Br (hydrogen bromide)", "delta_h_ev": 0.760, "gibbs_energy_of_reaction_ev": 0.288, "log10_k": -4.9}